Effects of one substituent (calculated, gas phase, 298.15 K, ±0.5 kcal/mol)

**Bond dissociation enthalpy**

| substituent | molecule | product | bond dissociation enthalpy (kcal/mol) |
| --- | --- | --- | --- |
| dimethylamino | C=Cc1c[nH]c2cc(N(C)C)ccc12 | C=Cc1c[nH]c2[c]c(N(C)C)ccc12 + [H] | 112.5 |
| acetyl | C=Cc1c[nH]c2cc(C(C)=O)ccc12 | C=Cc1c[nH]c2[c]c(C(C)=O)ccc12 + [H] | 113.1 |
| methyl | C=Cc1c[nH]c2cc(C)ccc12 | C=Cc1c[nH]c2[c]c(C)ccc12 + [H] | 113.4 |
| phenyl | C=Cc1c[nH]c2cc(-c3ccccc3)ccc12 | C=Cc1c[nH]c2[c]c(-c3ccccc3)ccc12 + [H] | 113.4 |
| aminomethyl | C=Cc1c[nH]c2cc(CN)ccc12 | C=Cc1c[nH]c2[c]c(CN)ccc12 + [H] | 113.5 |
| formyl | C=Cc1c[nH]c2cc(C=O)ccc12 | C=Cc1c[nH]c2[c]c(C=O)ccc12 + [H] | 114.2 |
| amino | C=Cc1c[nH]c2cc(N)ccc12 | C=Cc1c[nH]c2[c]c(N)ccc12 + [H] | 114.3 |
| methoxycarbonyl | C=Cc1c[nH]c2cc(C(=O)OC)ccc12 | C=Cc1c[nH]c2[c]c(C(=O)OC)ccc12 + [H] | 114.6 |
| carboxy | C=Cc1c[nH]c2cc(C(=O)O)ccc12 | C=Cc1c[nH]c2[c]c(C(=O)O)ccc12 + [H] | 114.7 |
| trifluoromethyl | C=Cc1c[nH]c2cc(C(F)(F)F)ccc12 | C=Cc1c[nH]c2[c]c(C(F)(F)F)ccc12 + [H] | 115.0 |
| cyano | C=Cc1c[nH]c2cc(C#N)ccc12 | C=Cc1c[nH]c2[c]c(C#N)ccc12 + [H] | 115.2 |
| nitro | C=Cc1c[nH]c2cc([N+](=O)[O-])ccc12 | C=Cc1c[nH]c2[c]c([N+](=O)[O-])ccc12 + [H] | 116.3 |

**Deprotonation enthalpy**

| substituent | molecule | product | deprotonation enthalpy (kcal/mol) |
| --- | --- | --- | --- |
| 4-pyridyl | CC(=O)OC(CC(C)C)c1ccncc1 | [CH2-]C(=O)OC(CC(C)C)c1ccncc1 | 362.1 |
| methylthio | CSC(CC(C)C)OC(C)=O | [CH2-]C(=O)OC(CC(C)C)SC | 362.8 |
| silyl | CC(=O)OC([SiH3])CC(C)C | [CH2-]C(=O)OC([SiH3])CC(C)C | 365.7 |
| propynyl | CC#CC(CC(C)C)OC(C)=O | [CH2-]C(=O)OC(C#CC)CC(C)C | 367.3 |
| isopropenyl | C=C(C)C(CC(C)C)OC(C)=O | C=C(C)C(CC(C)C)OC([CH2-])=O | 368.0 |
| isopropyl | CC(=O)OC(CC(C)C)C(C)C | [CH2-]C(=O)OC(CC(C)C)C(C)C | 368.4 |
| H | CC(=O)OCCC(C)C | [CH2-]C(=O)OCCC(C)C | 371.0 |

| substituent | molecule | product | deprotonation enthalpy (kcal/mol) |
| --- | --- | --- | --- |
| acetamido | COC(=O)C(O)C(=O)CNC(C)=O | COC(=O)[C-](O)C(=O)CNC(C)=O | 330.1 |
| chloromethyl | COC(=O)C(O)C(=O)CCCl | COC(=O)[C-](O)C(=O)CCCl | 333.4 |
| 4-chlorophenyl | COC(=O)C(O)C(=O)Cc1ccc(Cl)cc1 | COC(=O)[C-](O)C(=O)Cc1ccc(Cl)cc1 | 334.0 |
| 4-aminophenyl | COC(=O)C(O)C(=O)Cc1ccc(N)cc1 | COC(=O)[C-](O)C(=O)Cc1ccc(N)cc1 | 339.4 |
| acetoxy | COC(=O)C(O)C(=O)COC(C)=O | COC(=O)[C-](O)C(=O)COC(C)=O | 340.8 |
| H | COC(=O)C(O)C(C)=O | COC(=O)[C-](O)C(C)=O | 340.8 |